## Reaction thermochemistry (computed, gas phase, 298.15 K, machine-learned potential, ±0.4 kcal/mol)

reaction	type	heat of reaction (kcal/mol)	Gibbs energy of reaction (kcal/mol)
NCC=CO + water, O ⇌ NCCC(O)O	addition of water to the C=C bond	-14.8	-3.5
NCC=CO + methane, C ⇌ CC=CO + methylamine, CN	exchange of groups with methane	8.8	5.6
NCC=CO + hydrogen bromide, Br ⇌ NCC(Br)CO	addition of hydrogen bromide to the C=C bond	-12.1	-1.6
NCC=CO + chlorine, ClCl ⇌ NC(Cl)C=CO + hydrogen chloride, Cl	chlorination of a saturated carbon	-33.9	-33.4
NCC=CO + hydrogen, [H][H] ⇌ NCCCO	hydrogenation of the C=C bond	-23.5	-14.9
NCC=CO + 1,3-butadiene, C=CC=C ⇌ NCC1CC=CCC1O	Diels-Alder reaction with 1,3-butadiene	-37.0	-22.4
NCC=CO + water, O ⇌ NCC(O)CO	addition of water to the C=C bond	-7.2	4.4
NCC=CO + hydrogen bromide, Br ⇌ NCCC(O)Br	addition of hydrogen bromide to the C=C bond	-14.2	-3.7